Proton affinities of CC(C)C(C)C#N, computed (isolated molecules, 298.15 K, ±0.4 kcal/mol):

| ion formed | atom | proton affinity (kcal/mol) |
| --- | --- | --- |
| CC(C)C(C)C#[NH+] | N | 193.9 |